## Enthalpies of isomers, computed (isolated molecules, 298.15 K)

### C11H12F2 (±2 kJ/mol)

isomer: enthalpy above the lowest of these (kJ/mol)
FC(F)[C@@H]1CCc2ccccc2C1: 0.0
FC(F)[C@@H]1CCCc2ccccc21: 5.6
FC(F)c1cccc2c1CCCC2: 12.6

### C8H13NO3 (±0.9 kJ/mol)

CC(=O)[C@@H]1C[C@@H](N(C)C)OC1=O: 0.0
CC(=O)[C@@H]1C[C@H](N(C)C)OC1=O: 0.0

### C10H12O2 (±0.9 kJ/mol)

COc1ccc(/C(C)=C\O)cc1: 0.0
COc1ccc(/C(C)=C/O)cc1: 5.0